# Heats of reaction, computed (isolated molecules, 298.15 K, machine-learned potential, ±3 kJ/mol)

| reaction | type | heat of reaction (kJ/mol) | Gibbs energy of reaction (kJ/mol) |
| --- | --- | --- | --- |
| CN(C)C1CCCCS1 + OO (hydrogen peroxide) -> CN(C)C1CCCCS1=O + O (water) | oxidation of the sulfur atom with hydrogen peroxide | -214.1 | -208.9 |
| CN(C)C1CCCNC1 + ClCl (chlorine) -> CN(C)C1(Cl)CCCNC1 + Cl (hydrogen chloride) | chlorination of a saturated carbon | -160.9 | -157.8 |
| CN(C)C1CCCS1 + ClCl (chlorine) -> CN(C)C1CCC(Cl)S1 + Cl (hydrogen chloride) | chlorination of a saturated carbon | -127.4 | -125.1 |
| CN(C)C1CCCSC1 + ClCl (chlorine) -> CN(C)C1CSCC(Cl)C1 + Cl (hydrogen chloride) | chlorination of a saturated carbon | -125.4 | -122.5 |
| CN(C)C1CCNC1CO + C (methane) -> CC1NCCC1N(C)C + CO (methanol) | exchange of groups with methane | 39.0 | 29.2 |
| CN(C)C1CCNN1 + ClCl (chlorine) -> CN(C)C1(Cl)CCNN1 + Cl (hydrogen chloride) | chlorination of a saturated carbon | -158.7 | -157.6 |
| CN(C)C1CCOC(Cl)CC1 + ClCl (chlorine) -> CN(C)C1(Cl)CCOC(Cl)CC1 + Cl (hydrogen chloride) | chlorination of a saturated carbon | -154.9 | -151.6 |
| CN(C)C1CCOCC1N + ClCl (chlorine) -> CN(CCl)C1CCOCC1N + Cl (hydrogen chloride) | chlorination of a saturated carbon | -146.8 | -145.5 |